## Calculated deprotonation enthalpies (gas phase, 298.15 K, ±0.5 kcal/mol)

### CCCC(C#N)[N+](=O)[O-]

ion formed,atom,deprotonation enthalpy (kcal/mol)
CCC[C-](C#N)[N+](=O)[O-],C,328.4

### COC(=O)CC(C)C#N

ion formed,atom,deprotonation enthalpy (kcal/mol)
COC(=O)[CH-]C(C)C#N,C,358.4
COC(=O)C[C-](C)C#N,C,370.2

### COCC(C)C#N

ion formed,atom,deprotonation enthalpy (kcal/mol)
COC[C-](C)C#N,C,367.5

### COCCC(N)C#N

ion formed,atom,deprotonation enthalpy (kcal/mol)
COCC[C-](N)C#N,C,374.5
COCCC([NH-])C#N,N,377.5

### CP(C)CCC#N

ion formed,atom,deprotonation enthalpy (kcal/mol)
CP(C)C[CH-]C#N,C,367.4

### N#CC(Br)C[N+](=O)[O-]

ion formed,atom,deprotonation enthalpy (kcal/mol)
N#C[C-](Br)C[N+](=O)[O-],C,340.2